Proton affinities (calculated, gas phase, 298.15 K, ±0.5 kcal/mol):

CSC=CCS(C)(=O)=O:

{"ion_formed": "CSC=CCS(C)(=O)=[OH+]", "atom": "O", "proton_affinity_kcal_per_mol": 202.5}
{"ion_formed": "C[SH+]C=CCS(C)(=O)=O", "atom": "S", "proton_affinity_kcal_per_mol": 200.8}

C=C(CCl)C1CO1:

{"ion_formed": "C=C(CCl)C1C[OH+]1", "atom": "O", "proton_affinity_kcal_per_mol": 192.8}

C[Si](C)(C)CCCN:

{"ion_formed": "C[Si](C)(C)CCC[NH3+]", "atom": "N", "proton_affinity_kcal_per_mol": 222.9}